Dissociation curves of COC/C=N/O and C#N (hydrogen cyanide), O···H (calculated, gas phase, molecules kept rigid in the shapes that they have in contact, zero with the same shapes far apart, ±0.1 kcal/mol)

distance (Å)  energy (kcal/mol)
1.62          -2.2
1.82          -5.0
2.02          -5.6
2.22          -5.3
2.42          -4.6
2.72          -3.6
3.02          -2.8
3.52          -1.9
4.02          -1.3
5.02          -0.7
6.02          -0.4
8.02          -0.2